**Computed conformers (isolated molecules, atoms numbered as in the SMILES, hydrogens last, from a machine-learned potential, ±0.1 kcal/mol)**

C(#C[C@@]12CCCC[C@@]13CCS[C@@H]3NCC2)C1CCCCC1:

conformer: shape | energy above the lowest (kcal/mol)
1: differs in other angles | 0.00
2: differs in other angles | 1.85

C(#C[C@@]12CCCC[C@]13CCS[C@@H]3NCC2)C1CCCCC1:

1: C2 on C3 axial; C15 on C3 equatorial; C9 on C8 axial; C12 on C8 equatorial; C2 on C3 axial; C4 on C3 equatorial; C7 on C8 equatorial; C9 on C8 axial; S11 on C12 equatorial; C1 on C16 equatorial | 0.00
2: differs in other angles | 6.34

C(#C[C@@]12CCCC[C@]13CCS[C@H]3NCC2)C1CCCCC1:

1: differs in other angles | 0.00
2: differs in other angles | 2.34
3: differs in other angles | 6.03
4: differs in other angles | 6.12

C(#C[C@@]12NCO[C@@H]1NCS2)[C@@]12CCCC[C@@H]1C[C@H]1CCC[C@@H]12:

1: C1 on C11 axial; C22 on C11 equatorial; C17 on C16 axial | 0.00
2: C1 on C11 axial; C22 on C11 equatorial; C17 on C16 axial | 0.83
3: differs in other angles | 1.66
4: differs in other angles | 2.46
5: C1 on C11 axial; C22 on C11 equatorial; C17 on C16 axial | 2.69